Calculated deprotonation enthalpies of CSC1CCCC1NC(C)=O (gas phase, 298.15 K, ±2 kJ/mol)

ion formed	atom	deprotonation enthalpy (kJ/mol)
CSC1CCCC1[N-]C(C)=O	N	1480
[CH2-]C(=O)NC1CCCC1SC	C	1563